Acidities (computed, gas phase, 298.15 K, ±0.5 kcal/mol):

O=C(O)c1ncccc1Cl:

ion formed: atom, deprotonation enthalpy (kcal/mol)
- O=C([O-])c1ncccc1Cl: O, 338.4

COCOC(=O)CC(C)=O:

- COCOC(=O)[CH-]C(C)=O: C, 338.3
- [CH2-]C(=O)CC(=O)OCOC: C, 357.1